Reaction energies, computed (isolated molecules, 298.15 K, ±3 kJ/mol)

{"reaction": "C=Cc1cnc(S)cn1 + BrBr = Sc1cnc(C(Br)CBr)cn1", "heat_of_reaction_kj_per_mol": -108.9, "gibbs_energy_of_reaction_kj_per_mol": -61.2}
{"reaction": "C=Cc1cnc(S)cn1 + [H][H] = CCc1cnc(S)cn1", "heat_of_reaction_kj_per_mol": -118.7, "gibbs_energy_of_reaction_kj_per_mol": -83.9}
{"reaction": "C=Cc1cnc(S)cn1 + O = CC(O)c1cnc(S)cn1", "heat_of_reaction_kj_per_mol": -42.4, "gibbs_energy_of_reaction_kj_per_mol": 4.5}
{"reaction": "C=Cc1cnc(S)cn1 + C=CC=C = Sc1cnc(C2CC=CCC2)cn1", "heat_of_reaction_kj_per_mol": -158.9, "gibbs_energy_of_reaction_kj_per_mol": -98.0}
{"reaction": "C=Cc1cnc(S)cn1 + O = OCCc1cnc(S)cn1", "heat_of_reaction_kj_per_mol": -34.7, "gibbs_energy_of_reaction_kj_per_mol": 13.1}
{"reaction": "C=Cc1cnc(S)cn1 + Cl = Sc1cnc(CCCl)cn1", "heat_of_reaction_kj_per_mol": -54.4, "gibbs_energy_of_reaction_kj_per_mol": -10.1}
{"reaction": "C=Cc1cnc(S)cn1 + ClCl = C=Cc1cnc(S)c(Cl)n1 + Cl", "heat_of_reaction_kj_per_mol": -127.6, "gibbs_energy_of_reaction_kj_per_mol": -124.3}
{"reaction": "C=Cc1cnc(S)cn1 + Br = Sc1cnc(CCBr)cn1", "heat_of_reaction_kj_per_mol": -63.8, "gibbs_energy_of_reaction_kj_per_mol": -18.6}
{"reaction": "CCCC(CN)C(N)=O + C = CC + CCC(CN)C(N)=O", "heat_of_reaction_kj_per_mol": 10.8, "gibbs_energy_of_reaction_kj_per_mol": 7.3}
{"reaction": "CCCC(CN)C(N)=O + ClCl = NCC(CCCCl)C(N)=O + Cl", "heat_of_reaction_kj_per_mol": -127.8, "gibbs_energy_of_reaction_kj_per_mol": -124.2}
{"reaction": "CCCC(CN)C(N)=O + O = CCCC(CN)C(=O)O + N", "heat_of_reaction_kj_per_mol": 7.5, "gibbs_energy_of_reaction_kj_per_mol": 6.5}
{"reaction": "CCCC(CN)C(N)=O + ClCl = CCCC(C(N)=O)C(N)Cl + Cl", "heat_of_reaction_kj_per_mol": -143.0, "gibbs_energy_of_reaction_kj_per_mol": -140.5}
{"reaction": "O=COCCc1cccs1 + O[N+](=O)[O-] = O=COCCc1ccc([N+](=O)[O-])s1 + O", "heat_of_reaction_kj_per_mol": -111.1, "gibbs_energy_of_reaction_kj_per_mol": -104.7}
{"reaction": "O=COCCc1cccs1 + ClCl = O=COC(Cl)Cc1cccs1 + Cl", "heat_of_reaction_kj_per_mol": -125.0, "gibbs_energy_of_reaction_kj_per_mol": -121.5}
{"reaction": "O=COCCc1cccs1 + C = CCOC=O + Cc1cccs1", "heat_of_reaction_kj_per_mol": 9.0, "gibbs_energy_of_reaction_kj_per_mol": -2.4}
{"reaction": "O=COCCc1cccs1 + O = O=CO + OCCc1cccs1", "heat_of_reaction_kj_per_mol": 12.9, "gibbs_energy_of_reaction_kj_per_mol": 7.9}
{"reaction": "O=COCCc1cccs1 + ClCl = O=COCCc1ccc(Cl)s1 + Cl", "heat_of_reaction_kj_per_mol": -105.7, "gibbs_energy_of_reaction_kj_per_mol": -103.4}
{"reaction": "O=COCCc1cccs1 + ClCl = O=COCCc1cc(Cl)cs1 + Cl", "heat_of_reaction_kj_per_mol": -115.6, "gibbs_energy_of_reaction_kj_per_mol": -113.1}
{"reaction": "O=COCCc1cccs1 + C = CCc1cccs1 + COC=O", "heat_of_reaction_kj_per_mol": 21.1, "gibbs_energy_of_reaction_kj_per_mol": 11.0}
{"reaction": "O=COCCc1cccs1 + OO = O=C(O)OCCc1cccs1 + O", "heat_of_reaction_kj_per_mol": -340.1, "gibbs_energy_of_reaction_kj_per_mol": -334.1}